**Calculated geometry (gas phase, Å, at the energy minimum)**

43
C15H21N3O2S2
O -3.1933 1.6814 -0.3608
H 1.4373 1.4287 2.9771
H -0.7214 5.8998 -1.3260
C 0.3659 -0.9580 0.7229
C 1.3176 -1.4622 -0.3735
H -1.4178 0.1213 1.1434
H -0.0345 -2.9859 1.4720
H -0.5685 -0.1667 -1.7403
C 2.8870 -2.1242 1.6041
H 1.5867 3.1107 -3.2681
H 1.6788 -3.4453 0.3876
C -1.4757 -2.4651 -0.0371
H -1.1801 -1.7701 2.0020
C 0.6894 3.3380 -2.7097
H -2.2428 -3.1671 0.2915
H -0.8774 -2.9978 -0.7766
C 2.2464 -2.5225 0.2560
H 1.3467 -2.0456 2.9633
H -0.1520 0.6246 3.0506
H -3.0210 -0.9610 -0.0927
C -0.6101 0.1983 0.4101
S -2.3552 1.2782 -1.4535
C -2.1835 -1.2809 -0.7178
S 0.1863 1.7574 0.9324
H 2.1508 0.0615 1.1862
H 3.7342 -1.4632 1.4098
H 0.8082 -1.9062 -1.2281
C 1.3458 -0.3868 1.7746
C -0.5830 4.8726 -1.6357
H -2.3901 4.0883 -0.7099
C -1.2812 -0.0437 -0.9253
H 3.2823 -3.0130 2.0951
N 0.5215 4.6053 -2.3345
H -2.5978 -1.5976 -1.6735
H 3.0501 -2.7609 -0.4428
N 2.0180 -1.4061 2.5540
C -0.5732 -2.0945 1.1522
N -0.1355 2.3184 -2.4694
O -2.9398 0.9043 -2.7068
H 1.8961 -0.6177 -0.7558
C -1.5103 3.8936 -1.3030
C 0.7150 0.8359 2.4224
C -1.2200 2.6237 -1.7661

Structure: O=S(=O)(c1ccncn1)[C@@H]1CCC[C@]23CCCN[C@@H]2CS[C@@H]13

37
C13H18N2O2S2
H 2.3498 1.8054 -2.6515
H -1.2499 -0.0973 2.8230
C 1.1025 -2.6141 0.4526
H -2.3358 2.8975 1.2912
H 0.4446 3.4691 -1.8414
O -1.4250 -2.2247 0.0270
C -0.0744 0.3931 -0.4243
H -3.6927 2.3091 0.3560
H 2.4176 2.3071 -0.9534
H -0.0762 2.0075 -2.6899
N 3.4661 -3.6480 -0.3360
H 0.8628 -0.0508 1.4821
C 3.3047 -2.9100 0.7647
C 1.1269 -3.3600 -0.7095
H -1.9313 3.2428 -1.0657
C -2.5449 0.7700 1.3197
H -0.8240 -0.1391 -1.0106
H 0.0806 2.4180 0.3144
C 2.3720 -3.8694 -1.0624
S 1.5584 0.0654 -1.2150
C -0.3399 1.9058 -0.5583
C 0.4228 2.3795 -1.7917
C 1.8174 1.7937 -1.7036
C -0.1223 -0.1324 1.0172
H 0.2351 -3.5175 -1.2955
O -0.6291 -2.3342 2.3798
S -0.4393 -1.9098 1.0257
C -1.1636 0.5249 1.9333
H 4.1890 -2.7258 1.3581
H -3.2778 0.7613 2.1271
H -0.7458 1.4772 2.2664
C -2.6472 2.1096 0.5981
N 2.1690 -2.3765 1.2077
H -2.2505 1.5635 -1.4468
C -1.8302 2.2244 -0.6824
H -2.8164 -0.0502 0.6509
H 2.4968 -4.4648 -1.9571

Structure: O=S(=O)(c1ccncn1)[C@@H]1CCCC[C@@H]2CCS[C@H]21

37
C13H18N2O2S2
C 3.0578 1.8672 -0.1355
H 0.5769 -2.6458 -1.4918
H -0.4284 -3.0774 -0.1240
C -1.4904 -2.0475 -1.6678
C 2.6484 0.5500 -0.0267
C -0.2217 -2.2835 -0.8470
H -1.0534 3.0197 1.9632
C 4.2315 0.1251 1.5083
C -2.2146 1.6135 0.7540
H -1.5964 -2.9035 -2.3352
H -2.8038 2.2757 0.1175
H 4.5226 3.2320 0.6598
C 4.1280 2.2247 0.6719
H -2.6565 -2.6654 0.0089
C -0.9168 2.2688 1.1887
H -1.1445 -1.1075 1.4703
N 3.2225 -0.3398 0.7706
C 0.3322 -1.1041 -0.0387
H 2.5606 2.5591 -0.7970
C -0.7110 -0.3585 0.8019
S 0.0592 0.9084 1.8836
O 0.6311 1.1208 -1.5540
O 1.9851 -0.8888 -2.0686
H -3.7144 -0.0162 -0.9157
C -1.8389 0.3350 0.0084
S 1.3432 -0.0444 -1.1032
N 4.7187 1.3644 1.5043
H -3.6064 -0.6657 0.7042
H -1.4253 0.6354 -0.9518
C -2.7522 -1.9447 -0.8074
H 1.1027 -1.5019 0.6283
H 4.7032 -0.5806 2.1779
C -3.0534 -0.5543 -0.2325
H -3.6155 -2.2696 -1.3890
H -0.3888 2.7049 0.3420
H -1.3793 -1.1732 -2.3136
H -2.8118 1.3677 1.6354

Structure: O=S(=O)(c1ccncn1)[C@@H]1CCCC[C@H]2CCS[C@@H]21